**Computed electron affinities of radicals (gas phase, 298.15 K, ±0.5 kcal/mol)**

| radical | anion | electron affinity (kcal/mol) |
| --- | --- | --- |
| N#CC1CCCCC1[NH] | N#CC1CCCCC1[NH-] | 32.9 |
| N#C[C]1CCCCC1N | N#C[C-]1CCCCC1N | 34.1 |
| N#C[C]1CCCCC1Cc1ccccc1 | N#C[C-]1CCCCC1Cc1ccccc1 | 34.7 |
| NC(=O)[C]1CCCCC1C(N)=O | NC(=O)[C-]1CCCCC1C(N)=O | 43.2 |
| N#C[C]1CCCCC1F | N#C[C-]1CCCCC1F | 43.7 |
| NC(=O)C1CCCC[C]1C(=O)O | NC(=O)C1CCCC[C-]1C(=O)O | 45.4 |
| NC(=O)[C]1CCCCC1C(=O)O | NC(=O)[C-]1CCCCC1C(=O)O | 48.3 |
| [NH]C(=O)C1CCCCC1C(N)=O | [NH-]C(=O)C1CCCCC1C(N)=O | 78.8 |
| [NH]C(=O)C1CCCCC1C(=O)O | [NH-]C(=O)C1CCCCC1C(=O)O | 87.3 |
| NC(=O)C1CCCCC1C([O])=O | NC(=O)C1CCCCC1C(=O)[O-] | 91.9 |